# Vibrations, computed (gas phase, harmonic)

## CSc1cnc(Br)cn1, C5H5BrN2S

Harmonic vibrations (cm^-1): 62, 80, 146, 175, 244, 273, 297, 384, 416, 502, 507, 634, 743, 767, 804, 914, 948, 984, 991, 1030, 1116, 1172, 1194, 1310, 1326, 1361, 1466, 1470, 1482, 1548, 1583, 3063, 3163, 3167, 3183, 3203
Zero-point energy: 59.6 kcal/mol
Entropy at 298.15 K (vibrations below 60 cm^-1 counted as 60): 401.2 J/(mol K)
Rotational constants (GHz): 4.206, 0.381, 0.350

## CSc1cnc(C(=O)O)cn1, C6H6N2O2S

Harmonic vibrations (cm^-1): 62, 82, 104, 142, 170, 224, 267, 298, 381, 418, 495, 519, 530, 645, 704, 721, 731, 745, 810, 842, 929, 977, 984, 992, 1038, 1130, 1163, 1226, 1274, 1311, 1340, 1361, 1418, 1466, 1479, 1498, 1558, 1617, 1834, 3066, 3166, 3170, 3184, 3214, 3659
Zero-point energy: 75.7 kcal/mol
Entropy at 298.15 K (vibrations below 60 cm^-1 counted as 60): 419.3 J/(mol K)
Rotational constants (GHz): 3.147, 0.482, 0.419

## CSc1cnc(C(C)(C)C)cn1, C9H14N2S

Harmonic vibrations (cm^-1): 42, 67, 76, 142, 165, 204, 219, 245, 272, 292, 320, 324, 350, 369, 415, 420, 453, 487, 572, 602, 645, 745, 798, 800, 869, 920, 949, 953, 958, 965, 983, 990, 1038, 1052, 1053, 1119, 1191, 1208, 1247, 1257, 1318, 1334, 1347, 1360, 1394, 1400, 1427, 1465, 1481, 1484, 1491, 1497, 1500, 1508, 1513, 1532, 1556, 1612, 3029, 3030, 3034, 3062, 3102, 3105, 3107, 3111, 3127, 3130, 3162, 3164, 3165, 3206
Zero-point energy: 136.6 kcal/mol
Entropy at 298.15 K (vibrations below 60 cm^-1 counted as 60): 465.9 J/(mol K)
Rotational constants (GHz): 2.230, 0.404, 0.370

## CSc1cnc(C(C)C)cn1, C8H12N2S

Harmonic vibrations (cm^-1): 38, 72, 74, 144, 164, 201, 208, 230, 264, 295, 350, 400, 415, 415, 516, 567, 645, 657, 747, 797, 826, 914, 919, 935, 951, 978, 983, 990, 1042, 1078, 1139, 1149, 1185, 1213, 1259, 1309, 1331, 1347, 1360, 1399, 1404, 1417, 1465, 1481, 1493, 1497, 1499, 1508, 1523, 1557, 1616, 3036, 3037, 3039, 3062, 3113, 3116, 3121, 3125, 3161, 3164, 3168, 3174
Zero-point energy: 119.1 kcal/mol
Entropy at 298.15 K (vibrations below 60 cm^-1 counted as 60): 447.2 J/(mol K)
Rotational constants (GHz): 2.878, 0.457, 0.432

## CSc1cnc(CN)cn1, C6H9N3S

Harmonic vibrations (cm^-1): 45, 74, 86, 162, 172, 207, 264, 321, 360, 387, 414, 461, 548, 643, 682, 746, 789, 843, 885, 918, 937, 953, 983, 990, 1042, 1114, 1133, 1160, 1224, 1270, 1311, 1343, 1360, 1384, 1404, 1465, 1481, 1489, 1500, 1557, 1616, 1669, 3054, 3063, 3102, 3162, 3165, 3169, 3176, 3493, 3577
Zero-point energy: 94.9 kcal/mol
Entropy at 298.15 K (vibrations below 60 cm^-1 counted as 60): 419.4 J/(mol K)
Rotational constants (GHz): 3.697, 0.569, 0.511

## CSc1cnc(Cl)cn1, C5H5ClN2S

Harmonic vibrations (cm^-1): 64, 86, 161, 174, 278, 313, 327, 415, 418, 508, 553, 639, 745, 769, 818, 914, 946, 984, 991, 1034, 1131, 1183, 1196, 1310, 1331, 1361, 1466, 1473, 1482, 1551, 1590, 3064, 3164, 3168, 3184, 3204
Zero-point energy: 60.0 kcal/mol
Entropy at 298.15 K (vibrations below 60 cm^-1 counted as 60): 389.5 J/(mol K)
Rotational constants (GHz): 4.258, 0.574, 0.508